Conformers, computed (gas phase, atoms numbered as in the SMILES, hydrogens last, ±0.4 kJ/mol):

**O=C(O[C@H](O)COc1nc([N+](=O)[O-])n[nH]1)c1ccccc1**

conformer,shape,energy above the lowest (kJ/mol)
1,O1-C2-O3-C4 6°; C2-O3-C4-O5 -66°; O3-C4-O5-H23 67°; O3-C4-C6-O7 66°; C4-C6-O7-C8 -90°; hydrogen bond O5-H···O1 2.11 Å,0.00
2,O1-C2-O3-C4 4°; C2-O3-C4-O5 -69°; O3-C4-O5-H23 74°; O3-C4-C6-O7 -56°; C4-C6-O7-C8 -79°; hydrogen bond O5-H···O1 2.19 Å,5.79
3,O1-C2-O3-C4 0°; C2-O3-C4-O5 -164°; O3-C4-O5-H23 -72°; O3-C4-C6-O7 21°; C4-C6-O7-C8 66°; hydrogen bond O5-H···N9 1.96 Å,5.97
4,O1-C2-O3-C4 2°; C2-O3-C4-O5 -66°; O3-C4-O5-H23 70°; O3-C4-C6-O7 63°; C4-C6-O7-C8 179°; hydrogen bond O5-H···O1 2.13 Å,9.81
5,O1-C2-O3-C4 -6°; C2-O3-C4-O5 -152°; O3-C4-O5-H23 -82°; O3-C4-C6-O7 177°; C4-C6-O7-C8 -87°; hydrogen bond O5-H···N9 2.15 Å,10.88

**O=C(O[C@H](OC(F)(F)F)C(F)F)n1nnnc1CO**

conformer,shape,energy above the lowest (kJ/mol)
1,O1-C2-O3-C4 -4°; C2-O3-C4-O5 -118°; O3-C4-O5-C6 90°; C4-O5-C6-F7 -58°; O3-C4-C10-F11 -64°; hydrogen bond O19-H···O1 2.07 Å,0.00
2,O1-C2-O3-C4 10°; C2-O3-C4-O5 -134°; O3-C4-O5-C6 93°; C4-O5-C6-F7 -57°; O3-C4-C10-F11 -64°,4.30
3,O1-C2-O3-C4 -6°; C2-O3-C4-O5 -151°; O3-C4-O5-C6 94°; C4-O5-C6-F7 65°; O3-C4-C10-F11 -177°; hydrogen bond O19-H···N16 2.18 Å,8.47
4,O1-C2-O3-C4 -5°; C2-O3-C4-O5 -156°; O3-C4-O5-C6 96°; C4-O5-C6-F7 -54°; O3-C4-C10-F11 64°,13.20

**O=C(O[C@](S)([N+](=O)[O-])S(=O)(=O)c1ccccc1)c1nnns1**

conformer,shape,energy above the lowest (kJ/mol)
1,O1-C2-O3-C4 -7°; C2-O3-C4-S5 55°; O3-C4-S5-H23 148°; O3-C4-N6-O7 2°; O3-C4-S9-O10 71°,0.00
2,O1-C2-O3-C4 1°; C2-O3-C4-S5 70°; O3-C4-S5-H23 -95°; O3-C4-N6-O7 -33°; O3-C4-S9-O10 -76°,1.75
3,O1-C2-O3-C4 -7°; C2-O3-C4-S5 63°; O3-C4-S5-H23 -55°; O3-C4-N6-O7 -180°; O3-C4-S9-O10 -158°,6.85
4,O1-C2-O3-C4 -2°; C2-O3-C4-S5 178°; O3-C4-S5-H23 163°; O3-C4-N6-O7 12°; O3-C4-S9-O10 -17°,12.56

**O=C(OC1(B(O)O)CCC1)[C@H]1C[C@@H]2CCC[C@@H]2C1**

conformer,shape,energy above the lowest (kJ/mol)
1,O1-C2-O3-C4 -7°; C2-O3-C4-B5 61°; O3-C4-B5-O6 -153°; C4-B5-O6-H19 -176°; C4-B5-O7-H20 -6°,0.00
2,O1-C2-O3-C4 4°; C2-O3-C4-B5 -63°; O3-C4-B5-O6 -38°; C4-B5-O6-H19 4°; C4-B5-O7-H20 -12°,6.41
3,O1-C2-O3-C4 2°; C2-O3-C4-B5 -61°; O3-C4-B5-O6 148°; C4-B5-O6-H19 -13°; C4-B5-O7-H20 5°,8.04
4,O1-C2-O3-C4 -2°; C2-O3-C4-B5 46°; O3-C4-B5-O6 -144°; C4-B5-O6-H19 -175°; C4-B5-O7-H20 -179°,8.90
5,O1-C2-O3-C4 -1°; C2-O3-C4-B5 44°; O3-C4-B5-O6 -142°; C4-B5-O6-H19 -176°; C4-B5-O7-H20 -179°,10.92